**Calculated geometry (isolated molecules, Å, at the energy minimum)**

**O=CC[C@H](COc1ccccc1)c1ccccc1, C16H16O2**

Rotational constants (GHz): 0.807, 0.197, 0.169

34
O=CC[C@H](COc1ccccc1)c1ccccc1 C16H16O2
H 5.6541 1.4279 0.3469
C 4.0178 0.3558 -0.5389
H 1.0872 -2.3174 0.3087
C 4.6378 1.0822 0.4715
O 1.3077 -1.6531 3.3734
C -3.9003 -0.2183 -0.3820
H 2.2489 -0.6678 -1.1664
H -0.2147 1.2606 -0.2552
H 4.4228 1.9087 2.4409
C 2.0046 0.1806 0.7988
H -4.0583 -0.7198 0.5621
C -4.9549 0.0743 -1.2298
C -4.7286 0.7263 -2.4415
H 1.1322 -3.4453 2.4915
C -0.2966 0.1751 -0.1534
H -3.2443 1.5869 -3.7241
C 2.6376 0.9078 1.8053
H 0.1965 0.1203 1.9078
C -2.5993 0.1415 -0.7384
H -5.9591 -0.2053 -0.9443
H 2.1066 1.1024 2.7269
H -0.0007 -0.2833 -1.1024
H -0.5087 -2.1776 1.0133
H -1.3632 1.0852 -2.2341
C 1.0346 -2.3471 2.4243
C -3.4341 1.0801 -2.7884
H 4.5496 0.1367 -1.4541
C 2.7126 -0.0943 -0.3734
H -5.5526 0.9541 -3.1014
C 3.9447 1.3547 1.6453
O -1.6307 -0.1883 0.1608
C 0.5870 -0.3095 0.9846
C -2.3607 0.7944 -1.9441
C 0.5244 -1.8284 1.1095

**NCc1cc2n[nH]nc2cc1C(N)=O, C8H9N5O**

Rotational constants (GHz): 1.276, 0.508, 0.379

23
NCc1cc2n[nH]nc2cc1C(N)=O C8H9N5O
C -0.1244 0.6603 -2.2207
O -0.7499 0.2865 -3.1992
C -0.1615 0.5273 0.3957
N -0.6672 -2.5853 2.3190
C -0.4782 -1.4291 -1.0559
H 1.6498 3.3040 0.6728
H -0.4950 2.5802 -0.1456
N -0.8336 -3.6597 1.5690
C -0.3021 -0.2363 1.5304
H 1.3138 1.9510 -1.4664
N 1.4858 2.3324 0.4417
N -0.8077 -3.5353 0.2572
C 0.0589 2.0064 0.5957
H -0.5770 -1.8519 -2.0444
C -0.2442 -0.0823 -0.9105
H 0.8606 2.1449 -3.1510
H -0.3286 2.2750 1.5811
N 0.7259 1.7097 -2.2565
H 2.0318 1.7764 1.0874
H -0.2748 0.2182 2.5113
C -0.5080 -1.6226 1.3873
C -0.5957 -2.2096 0.1087
H -0.9787 -4.5603 1.9930